Computed isomers (gas phase, 298.15 K):

C3H2BrNO2 (±0.3 kcal/mol):

isomer: enthalpy above the lowest of these (kcal/mol)
Oc1nc(Br)co1: 0.0
Oc1cc(Br)on1: 25.8
O=[N+]([O-])C=C=CBr: 95.1
O=[N+]([O-])C1=C[C@H]1Br: 116.3

C14H16F2 (±0.3 kcal/mol):

FC(F)[C@H]1CCC=C[C@@H]1Cc1ccccc1: 0.0
FC(F)[C@H]1CCC=C[C@H]1Cc1ccccc1: 0.7

C9H16N2O (±0.2 kcal/mol):

N#C[C@H](N)[C@@H]1CC[C@@H](CCO)C1: 0.0
N#C[C@H](N)[C@H]1CC[C@@H](CCO)C1: 0.1
N#C[C@H](N)[C@@H]1CC[C@H](CCO)C1: 0.3
N#C[C@H](N)[C@H]1CC[C@H](CCO)C1: 0.4

C12H11NO2 (±0.7 kcal/mol):

COc1cc(-c2ccccc2)cc(O)n1: 0.0
COc1cc(O)cc(-c2ccccc2)n1: 4.8
CC(=O)c1coc(Cc2ccccc2)n1: 10.3
CC(=O)c1nc(Cc2ccccc2)co1: 14.2
CC(=O)c1cc(Cc2ccccc2)on1: 34.8
CC(=O)c1cc(Cc2ccccc2)no1: 35.9
C=Cc1cc(-c2ccc(OC)cc2)on1: 55.4
C=C(C)c1cc(Oc2ccccc2)no1: 56.4